## Heats of reaction, calculated (gas phase, 298.15 K, ±0.6 kcal/mol)

reaction: type; ΔH (kcal/mol)
COCC(=O)CC(O)S -> COCC(=O)C=CS + O: loss of water; 7.2
COCC(=O)CC(O)S + NO -> COCC(CC(O)S)=NO + O: oxime formation; -10.2
CP(C)C1CCNC1N + ClCl -> CP(C)C1(Cl)CCNC1N + Cl: chlorination of a saturated carbon; -32.6
CP(C)C1CCNC1N + ClCl -> CP(C)C1CCNC1(N)Cl + Cl: chlorination of a saturated carbon; -38.1
Nc1ccncc1Cl + O[N+](=O)[O-] -> Nc1c(Cl)cncc1[N+](=O)[O-] + O: nitration of the aromatic ring with nitric acid; -29.9
Nc1ccncc1Cl + ClCl -> Nc1c(Cl)cncc1Cl + Cl: chlorination of the aromatic ring; -29.4
Nc1cncs1 + ClCl -> Nc1scnc1Cl + Cl: chlorination of the aromatic ring; -29.4
Nc1cncs1 + O[N+](=O)[O-] -> Nc1scnc1[N+](=O)[O-] + O: nitration of the aromatic ring with nitric acid; -32.3
COc1ncc(N)cn1 + ClCl -> COc1ncc(N)c(Cl)n1 + Cl: chlorination of the aromatic ring; -32.4
COc1ncc(N)cn1 + ClCl -> Nc1cnc(OCCl)nc1 + Cl: chlorination of a saturated carbon; -29.7
C#CCC=NCC(=C)C + O -> C#CCC=NCC(C)(C)O: addition of water to the C=C bond; -15.7
C#CCC=NCC(=C)C + C -> C#CCC=NCC=C + CC: exchange of groups with methane; 6.5
N#CCOC(=O)CCN + O -> NCCC(=O)OCC(N)=O: addition of water to the C≡N bond; -24.4
N#CCOC(=O)CCN + ClCl -> N#CCOC(=O)CC(N)Cl + Cl: chlorination of a saturated carbon; -34.3
C#CCNC(=O)NCO + ClCl -> C#CC(Cl)NC(=O)NCO + Cl: chlorination of a saturated carbon; -27.9
C#CCNC(=O)NCO + O -> C#CCNC(=O)O + NCO: hydrolysis of the C(=O)-N bond; 4.8